Geometry (computed, isolated molecules, Å, at the energy minimum)

18
C3H11NO2Si
H -2.3870 -1.0847 -0.6361
H -1.7826 0.9466 -1.7938
Si -1.4000 -0.4519 -1.5336
H 0.8662 -2.1238 -1.9056
O 1.1954 0.4186 -1.4575
C 0.3481 -0.5258 -0.7759
H -0.4687 2.6009 2.1735
C 0.3448 -0.1928 0.7027
O -0.1167 1.1356 0.8280
C -0.1079 1.5770 2.1677
H 0.9034 1.5459 2.5823
H 1.8298 -1.8854 -0.6126
N 0.8676 -1.8524 -0.9318
H -0.3040 -0.8861 1.2466
H -1.3488 -1.1941 -2.8101
H 1.3672 -0.2783 1.0965
H -0.7628 0.9586 2.7872
H 0.9560 1.2922 -1.1274
SMILES: COC[C@](N)(O)[SiH3]

46
C14H28BO2P
H -3.4942 -3.4407 0.5065
C -0.9995 0.5004 -2.7929
H 0.0358 -2.0845 -0.0176
H 2.7623 2.9793 1.7453
H 0.0423 1.9231 -1.5560
H -1.9122 -2.8256 0.9682
H -1.7686 -1.2292 -3.8401
H -2.0430 -4.0441 -0.3180
H -0.0256 -1.2018 -3.6634
H 1.2776 2.4418 0.1661
C 2.2850 2.0407 2.0481
H 3.9910 -0.7107 2.9762
C 0.2289 2.9484 2.9087
H -0.5987 1.1366 2.1115
C 1.1526 1.7442 0.9963
H 1.3275 1.3651 3.8704
H 4.5633 1.6578 0.7551
C 1.1681 0.3233 0.4367
H -3.1564 -3.6626 -2.6640
H -0.9078 2.5215 1.0733
H 0.4138 3.9711 2.5707
C 0.1072 0.8632 -1.8078
H 1.0413 -1.6821 -1.3945
C -0.9646 -0.9841 -3.1437
H -0.9180 0.2123 -0.0513
C -2.5122 -3.1626 0.1246
H -0.9033 1.0959 -3.7022
H -4.6427 -3.0020 -1.9540
H -1.9668 0.7482 -2.3492
C 0.0747 -1.4715 -0.9210
P -2.7166 -1.8083 -1.1021
H 2.1107 2.9306 4.0498
H -0.5322 2.9853 3.6875
C 0.0397 0.0093 -0.5428
H 1.0841 0.7071 -2.2818
O 3.2583 -0.0931 3.0327
C -0.1664 2.0659 1.7298
C -1.0352 -1.8737 -1.8975
C 1.5358 2.3092 3.3634
B 3.3945 0.9257 2.1380
H -0.8792 -2.9167 -2.1968
H -3.8354 -2.1287 -3.2493
C -3.6680 -2.7444 -2.3672
H 1.1136 -0.3799 1.2748
H 2.1228 0.1316 -0.0683
O 4.5158 0.9086 1.3478
SMILES: CP(C)[C@H]1CCC[C@H](C[C@H]2CCC[C@H]2B(O)O)C1

46
C14H28BO2P
C -3.1036 -0.3479 -1.1621
H 2.6421 -0.7528 -1.4848
H -2.9875 -1.6977 2.4946
H 4.8411 -0.1605 -0.0015
C 3.4331 0.6023 1.5172
H -0.3369 -3.5072 0.3198
H 0.1425 0.3912 -1.6175
H -1.1971 -1.3109 -1.0230
H 3.1139 2.2086 -3.3746
H 1.1703 -0.6861 0.3708
H -0.6508 1.8758 0.9233
C 3.8027 -0.2847 0.3073
C -1.1098 -3.3430 1.0707
H -4.4363 -1.6086 1.4709
H -3.4796 -1.0225 -1.9330
H -3.4036 1.4521 -2.3142
C -2.5917 0.9465 -1.7889
H -2.7989 2.2103 -0.0692
C -3.5859 -2.2287 1.7541
H -2.3038 0.2013 1.3813
H -1.8380 0.7052 -2.5419
C 2.7889 0.0783 -0.7916
C -1.4798 -0.0820 0.7197
O 2.8273 1.3911 -2.9600
C -2.0139 -1.0437 -0.3405
P -2.6236 -2.6906 0.2559
C 1.5001 0.3035 0.0343
C -0.9103 1.2011 0.1013
H 4.1367 2.3220 -0.2399
H 3.6752 -1.3339 0.5773
H -1.5932 2.7763 -1.2139
H -0.7284 -0.5641 1.3472
H 4.1164 1.4482 1.6237
H -1.3423 -4.3063 1.5239
H 1.3442 0.9424 2.1258
H -3.9779 -3.1391 2.2066
H 3.5121 0.0434 2.4479
H 1.9736 2.1543 1.0283
C 0.3621 0.9745 -0.7207
H -0.7209 -2.6800 1.8444
O 3.8925 2.4168 -1.1608
H 0.7030 1.9523 -1.0793
C 1.9894 1.0859 1.2597
C -1.9974 1.8803 -0.7372
H -3.9487 -0.1165 -0.5037
B 3.1924 1.3431 -1.6478
SMILES: CP(C)[C@H]1CCC[C@H](C[C@@H]2CCC[C@@H]2B(O)O)C1